# Electron affinities of radicals (computed, isolated molecules, 298.15 K, from a machine-learned potential, ±0.7 kcal/mol)

radical: anion; electron affinity (kcal/mol)
Cc1nc(COc2nc(SCNC[NH])oc2C(N)=O)ns1: Cc1nc(COc2nc(SCNC[NH-])oc2C(N)=O)ns1; 43.7
Cc1nc(COc2nc(SCNCN)oc2C([NH])=O)ns1: Cc1nc(COc2nc(SCNCN)oc2C([NH-])=O)ns1; 71.6
[NH]Cc1cccc2ccc(C=O)cc12: [NH-]Cc1cccc2ccc(C=O)cc12; 33.0
CC(C)C1CCN(C[O])C1: CC(C)C1CCN(C[O-])C1; 48.4